Electron affinities of radicals, calculated (isolated molecules, 298.15 K, ±2 kJ/mol)

radical: anion | electron affinity (kJ/mol)
- CC(O)(CCO)c1cc(C(=O)[CH]O)cnc1N: CC(O)(CCO)c1cc(C(=O)[CH-]O)cnc1N | 188.7
- CCOC[S]: CCOC[S-] | 211.3
- C=CC=CC([CH]C#N)OC=C: C=CC=CC([CH-]C#N)OC=C | 213.9
- Cn1cnc([S])n1: Cn1cnc([S-])n1 | 225.9
- CC(O)(CCO)c1cc(C(=O)C[O])cnc1N: CC(O)(CCO)c1cc(C(=O)C[O-])cnc1N | 239.6
- [CH2]S(=O)(=O)c1ccc(S)nn1: [CH2-]S(=O)(=O)c1ccc(S)nn1 | 256.5
- CS(=O)(=O)c1ccc([S])nn1: CS(=O)(=O)c1ccc([S-])nn1 | 337.1
- CC(O)(CCO)c1cc(C(=O)CO)cnc1[NH]: CC(O)(CCO)c1cc(C(=O)CO)cnc1[NH-] | 347.3